Bond strengths of C=NCCC#N, calculated (isolated molecules, 298.15 K, machine-learned potential, ±0.4 kcal/mol):

{"bond": "C-N", "radicals_formed": "C=[N] + [CH2]CC#N", "bond_dissociation_enthalpy_kcal_per_mol": 74.8}
{"bond": "C-C", "radicals_formed": "[CH2]N=C + [CH2]C#N", "bond_dissociation_enthalpy_kcal_per_mol": 71.4}
{"bond": "C-C", "radicals_formed": "[CH2]CN=C + [C]#N", "bond_dissociation_enthalpy_kcal_per_mol": 121.6}
{"bond": "C-H", "radicals_formed": "[CH]=NCCC#N + hydrogen atom, [H]", "bond_dissociation_enthalpy_kcal_per_mol": 98.2}
{"bond": "C-H", "radicals_formed": "C=N[CH]CC#N + hydrogen atom, [H]", "bond_dissociation_enthalpy_kcal_per_mol": 87.3}
{"bond": "C-H", "radicals_formed": "C=NC[CH]C#N + hydrogen atom, [H]", "bond_dissociation_enthalpy_kcal_per_mol": 94.2}